# Conformers (calculated, gas phase, atoms numbered as in the SMILES, hydrogens last, ±0.1 kcal/mol)

## CCO[C@H]1C[C@H](NOC)[C@H]2CCS[C@H]2CCO1

conformer: shape, relative energy (kcal/mol)
1: C1-C2-O3-C4 179°; C2-O3-C4-C5 165°; C5-C6-N7-O8 52°; C6-N7-O8-C9 115°, 0.00
2: C1-C2-O3-C4 -179°; C2-O3-C4-C5 173°; C5-C6-N7-O8 59°; C6-N7-O8-C9 115°, 0.19
3: C1-C2-O3-C4 179°; C2-O3-C4-C5 170°; C5-C6-N7-O8 -75°; C6-N7-O8-C9 133°, 0.66
4: C1-C2-O3-C4 -80°; C2-O3-C4-C5 174°; C5-C6-N7-O8 -53°; C6-N7-O8-C9 -130°, 0.97
5: C1-C2-O3-C4 -175°; C2-O3-C4-C5 173°; C5-C6-N7-O8 159°; C6-N7-O8-C9 -110°, 1.21

## CCO[C@H]1C[C@H](NOC)[C@@H]2CCS[C@H]2CCO1

1: C1-C2-O3-C4 -88°; C2-O3-C4-C5 164°; C5-C6-N7-O8 55°; C6-N7-O8-C9 121°, 0.00
2: C1-C2-O3-C4 88°; C2-O3-C4-C5 162°; C5-C6-N7-O8 56°; C6-N7-O8-C9 119°, 0.25
3: C1-C2-O3-C4 -175°; C2-O3-C4-C5 170°; C5-C6-N7-O8 60°; C6-N7-O8-C9 114°, 0.86
4: C1-C2-O3-C4 -177°; C2-O3-C4-C5 177°; C5-C6-N7-O8 163°; C6-N7-O8-C9 158°, 0.89
5: C1-C2-O3-C4 -178°; C2-O3-C4-C5 172°; C5-C6-N7-O8 61°; C6-N7-O8-C9 110°, 2.26

## CCO[C@H]1C[C@@H](NOC)[C@H]2CCS[C@H]2CCO1

1: C1-C2-O3-C4 180°; C2-O3-C4-C5 167°; C5-C6-N7-O8 -162°; C6-N7-O8-C9 -129°, 0.00
2: C1-C2-O3-C4 178°; C2-O3-C4-C5 166°; C5-C6-N7-O8 -71°; C6-N7-O8-C9 140°, 0.01
3: C1-C2-O3-C4 -87°; C2-O3-C4-C5 165°; C5-C6-N7-O8 -163°; C6-N7-O8-C9 -130°, 0.96
4: C1-C2-O3-C4 -178°; C2-O3-C4-C5 168°; C5-C6-N7-O8 62°; C6-N7-O8-C9 -137°, 1.54
5: C1-C2-O3-C4 82°; C2-O3-C4-C5 153°; C5-C6-N7-O8 -59°; C6-N7-O8-C9 -110°, 2.02